Reaction thermochemistry, calculated (gas phase, 298.15 K, ±2 to 5 kJ/mol)

reaction: ΔH (kJ/mol); ΔG (kJ/mol)
BrC1CCCCC1Br ⇌ BrC1=CCCCC1 + Br: 76; 27
BrC1CCCCC1Br ⇌ BrC1C=CCCC1 + Br: 72; 23
BrC1CCCCC1Br + N ⇌ NC1CCCCC1Br + Br: 14; 14
BrC1CCCCC1Br + ClCl ⇌ ClC1CCCC(Br)C1Br + Cl: -121; -120
CCc1nc(C=O)c[nH]1 + ClCl ⇌ CC(Cl)c1nc(C=O)c[nH]1 + Cl: -126; -122
CCc1nc(C=O)c[nH]1 + O[N+](=O)[O-] ⇌ CCc1nc(C=O)c([N+](=O)[O-])[nH]1 + O: -96; -90
CCc1nc(C=O)c[nH]1 + CN ⇌ CCc1nc(C=NC)c[nH]1 + O: -20; -15
CCc1nc(C=O)c[nH]1 + CO ⇌ CCc1nc(C(O)OC)c[nH]1: -34; 19
O=C(CCc1ccccn1)c1nccc2ccccc12 + C#N ⇌ N#CC(O)(CCc1ccccn1)c1nccc2ccccc12: -46; 1
O=C(CCc1ccccn1)c1nccc2ccccc12 + O[N+](=O)[O-] ⇌ O=C(CCc1ncccc1[N+](=O)[O-])c1nccc2ccccc12 + O: -110; -102
O=C(CCc1ccccn1)c1nccc2ccccc12 + ClCl ⇌ O=C(CCc1cccc(Cl)n1)c1nccc2ccccc12 + Cl: -131; -127
OB(O)Cc1cnno1 + ClCl ⇌ OB(O)C(Cl)c1cnno1 + Cl: -94; -91
OB(O)Cc1cnno1 + ClCl ⇌ OB(O)Cc1onnc1Cl + Cl: -88; -86
OB(O)Cc1cnno1 + C ⇌ CB(O)O + Cc1cnno1: 14; 2
OB(O)Cc1cnno1 + O[N+](=O)[O-] ⇌ O=[N+]([O-])c1nnoc1CB(O)O + O: -87; -80